Relaxed molecules, computed positions (pm). Atoms in the order of the SMILES, hydrogens last

# CC(C)(C)BC[SiH3]

Positions:
C1 -18.1 -219.1 80.2
C2 -18.9 -89.8 -2.7
C3 93.7 -95.1 -105.7
C4 -154.0 -80.2 -75.5
B5 -9.7 31.0 98.2
C6 96.5 143.0 92.7
Si7 26.4 284.6 -9.6
H8 -28.0 -305.6 14.1
H9 -100.6 -221.2 151.3
H10 75.0 -230.8 136.0
H11 191.2 -105.5 -57.7
H12 80.5 -180.6 -172.5
H13 96.1 -5.1 -167.4
H14 -159.7 9.0 -138.3
H15 -167.3 -167.1 -140.3
H16 -237.0 -77.5 -5.0
H17 -96.1 38.0 181.1
H18 189.9 114.6 43.9
H19 117.4 187.5 190.2
H20 -98.5 335.3 50.5
H21 124.3 394.7 -16.0
H22 -3.0 239.8 -147.2

Angles: C1–C2–C3 109°, C1–C2–C4 108°, C1–C2–B5 107°, C3–C2–C4 109°, C3–C2–B5 115°, C4–C2–B5 108°, C2–B5–C6 125°, B5–C6–Si7 108°

# CC#C[C@@H]1N[C@@H]1N

Positions:
C1 256.6 -91.4 115.5
C2 118.6 -49.2 93.9
C3 3.9 -14.7 78.2
C4 -132.7 25.7 56.9
N5 -215.0 -47.8 -43.3
C6 -169.1 89.3 -71.8
N7 -67.5 120.7 -166.0
H8 260.3 -192.3 156.0
H9 306.4 -24.6 185.6
H10 312.5 -90.1 22.1
H11 -187.2 53.3 146.0
H12 -153.4 -112.6 -91.5
H13 -250.0 161.0 -70.6
H14 -99.2 106.6 -260.8
H15 16.1 66.0 -150.0

Angles: C1–C2–C3 179°, C2–C3–C4 179°, C3–C4–N5 119°, C3–C4–C6 119°, N5–C4–C6 59°, C4–N5–C6 60°, C4–C6–N5 61°, C4–C6–N7 120°, N5–C6–N7 124°

# C=C[C@@H](O)N/C=C/[N+](=O)[O-]

Positions:
C1 53.0 -179.2 -274.5
C2 101.9 -101.0 -178.7
C3 16.3 -19.2 -86.0
O4 -121.6 -42.0 -101.5
N5 61.3 -41.0 49.1
C6 22.4 36.3 153.6
C7 -65.0 138.2 147.0
N8 -90.8 214.1 266.0
O9 -171.6 305.8 255.2
O10 -33.1 184.9 370.3
H11 118.7 -235.7 -338.8
H12 -53.4 -186.4 -291.7
H13 208.8 -91.3 -164.3
H14 28.5 87.2 -108.4
H15 -139.8 -133.1 -76.5
H16 119.5 -120.4 68.0
H17 67.2 13.6 249.3
H18 -122.7 169.5 62.0

Angles: C1–C2–C3 124°, C2–C3–O4 114°, C2–C3–N5 109°, O4–C3–N5 113°, C3–N5–C6 123°, N5–C6–C7 125°, C6–C7–N8 119°, C7–N8–O9 116°, C7–N8–O10 120°, O9–N8–O10 124°

C3 [C@@H]: H14, O4, N5 clockwise seen from C2
C6=C7 E: N5 and N8 on opposite sides